Vibrations of O/N=C(/O)C[SiH3], C2H7NO2Si, calculated (gas phase, harmonic)

Harmonic vibrations (cm^-1): 58, 100, 146, 280, 307, 339, 436, 496, 521, 583, 595, 629, 785, 864, 895, 938, 964, 971, 1001, 1134, 1199, 1238, 1384, 1422, 1460, 1738, 2258, 2266, 2279, 3074, 3140, 3780, 3857
Zero-point energy: 246 kJ/mol
Entropy at 298.15 K (vibrations below 60 cm^-1 counted as 60): 363.7 J/(mol K)
Rotational constants (GHz): 3.723, 2.134, 1.531